## Reaction energies, calculated (isolated molecules, 298.15 K, machine-learned potential, ±3 kJ/mol)

reaction	type	ΔH (kJ/mol)
CC(=O)OC=CC(O)c1ccccc1 + ClCl -> CC(=O)OC=CC(O)c1cccc(Cl)c1 + Cl	chlorination of the aromatic ring	-124
CC(=O)OC=CC(O)c1ccccc1 + Cl -> CC(=O)OCC(Cl)C(O)c1ccccc1	addition of hydrogen chloride to the C=C bond	-72
CC(=O)OC=CC(O)c1ccccc1 + O[N+](=O)[O-] -> CC(=O)OC=CC(O)c1ccccc1[N+](=O)[O-] + O	nitration of the aromatic ring with nitric acid	-119
CC(=O)OC=CC(O)c1ccccc1 + C -> CC(=O)OC=CCO + Cc1ccccc1	exchange of groups with methane	22
CC(=O)OC=CC(O)c1ccccc1 + BrBr -> CC(=O)OC(Br)C(Br)C(O)c1ccccc1	addition of bromine to the C=C bond	-113
CC(=O)OC=CC(O)c1ccccc1 + ClCl -> O=C(CCl)OC=CC(O)c1ccccc1 + Cl	chlorination of a saturated carbon	-92
CC(=O)OC=CC(O)c1ccccc1 + O -> CC(=O)OCC(O)C(O)c1ccccc1	addition of water to the C=C bond	-61
CC(=O)OC=CC(O)c1ccccc1 + Br -> CC(=O)OC(Br)CC(O)c1ccccc1	addition of hydrogen bromide to the C=C bond	-78